# Enthalpies of homolysis (calculated, isolated molecules, 298.15 K, machine-learned potential, ±2 kJ/mol)

## C=C(C)[SiH2]OC[SiH3]

bond,radicals formed,enthalpy of homolysis (kJ/mol)
C-C,C=[C][SiH2]OC[SiH3] + [CH3],390.3
C-Si,C=[C]C + [SiH2]OC[SiH3],405.5
O-Si,C=C(C)[SiH2] + [O]C[SiH3],444.3
C-O,C=C(C)[SiH2][O] + [CH2][SiH3],371.2
C-Si,[CH2]O[SiH2]C(=C)C + [SiH3],330.8
C-H,[CH]=C(C)[SiH2]OC[SiH3] + [H],452.0
C-H,[CH2]C(=C)[SiH2]OC[SiH3] + [H],370.2
Si-H,C=C(C)[SiH]OC[SiH3] + [H],389.2
C-H,C=C(C)[SiH2]O[CH][SiH3] + [H],379.5
Si-H,C=C(C)[SiH2]OC[SiH2] + [H],388.3

## C=C(C)[SiH2]OC[Si](C)(C)C

bond,radicals formed,enthalpy of homolysis (kJ/mol)
C-C,C=[C][SiH2]OC[Si](C)(C)C + [CH3],389.5
C-Si,C=[C]C + C[Si](C)(C)CO[SiH2],405.8
O-Si,C=C(C)[SiH2] + C[Si](C)(C)C[O],436.8
C-O,C=C(C)[SiH2][O] + [CH2][Si](C)(C)C,376.7
C-Si,[CH2]O[SiH2]C(=C)C + C[Si](C)C,354.2
C-Si,C=C(C)[SiH2]OC[Si](C)C + [CH3],388.6
C-H,[CH]=C(C)[SiH2]OC[Si](C)(C)C + [H],451.6
C-H,[CH2]C(=C)[SiH2]OC[Si](C)(C)C + [H],370.1
Si-H,C=C(C)[SiH]OC[Si](C)(C)C + [H],389.0
C-H,C=C(C)[SiH2]O[CH][Si](C)(C)C + [H],381.8
C-H,[CH2][Si](C)(C)CO[SiH2]C(=C)C + [H],422.8

## C=C(C)[SiH2]OCc1ccccc1

bond,radicals formed,enthalpy of homolysis (kJ/mol)
C-C,C=[C][SiH2]OCc1ccccc1 + [CH3],385.9
C-Si,C=[C]C + [SiH2]OCc1ccccc1,409.3
O-Si,C=C(C)[SiH2] + [O]Cc1ccccc1,479.6
C-O,C=C(C)[SiH2][O] + [CH2]c1ccccc1,351.4
C-C,[CH2]O[SiH2]C(=C)C + [c]1ccccc1,420.4
C-H,[CH]=C(C)[SiH2]OCc1ccccc1 + [H],454.0
C-H,[CH2]C(=C)[SiH2]OCc1ccccc1 + [H],372.1
Si-H,C=C(C)[SiH]OCc1ccccc1 + [H],393.8
C-H,C=C(C)[SiH2]O[CH]c1ccccc1 + [H],351.5
C-H,C=C(C)[SiH2]OCc1[c]cccc1 + [H],472.3
C-H,C=C(C)[SiH2]OCc1c[c]ccc1 + [H],471.4
C-H,C=C(C)[SiH2]OCc1cc[c]cc1 + [H],472.1

## C=CCCO[SiH2]N(C)C

bond,radicals formed,enthalpy of homolysis (kJ/mol)
C-C,[CH]=C + [CH2]CO[SiH2]N(C)C,424.4
C-C,[CH2]C=C + [CH2]O[SiH2]N(C)C,305.9
C-O,[CH2]CC=C + CN(C)[SiH2][O],391.8
O-Si,C=CCC[O] + CN(C)[SiH2],490.2
N-Si,C=CCCO[SiH2] + C[N]C,416.3
C-N,C=CCCO[SiH2][N]C + [CH3],368.1
C-H,[CH]=CCCO[SiH2]N(C)C + [H],464.4
C-H,C=[C]CCO[SiH2]N(C)C + [H],451.2
C-H,C=C[CH]CO[SiH2]N(C)C + [H],358.0
C-H,C=CC[CH]O[SiH2]N(C)C + [H],400.9
Si-H,C=CCCO[SiH]N(C)C + [H],396.0
C-H,[CH2]N(C)[SiH2]OCCC=C + [H],384.5

## C=CCO[SiH2]CN

bond,radicals formed,enthalpy of homolysis (kJ/mol)
C-C,[CH]=C + [CH2]O[SiH2]CN,410.0
C-O,[CH2]C=C + NC[SiH2][O],322.1
O-Si,C=CC[O] + NC[SiH2],487.8
C-Si,C=CCO[SiH2] + [CH2]N,334.4
C-N,[CH2][SiH2]OCC=C + [NH2],338.5
C-H,[CH]=CCO[SiH2]CN + [H],469.0
C-H,C=[C]CO[SiH2]CN + [H],457.3
C-H,C=C[CH]O[SiH2]CN + [H],338.3
Si-H,C=CCO[SiH]CN + [H],393.7
C-H,C=CCO[SiH2][CH]N + [H],358.7
N-H,C=CCO[SiH2]C[NH] + [H],401.9

## C=CCO[SiH3]

bond,radicals formed,enthalpy of homolysis (kJ/mol)
C-C,[CH]=C + [CH2]O[SiH3],408.8
C-O,[CH2]C=C + [O][SiH3],339.5
O-Si,C=CC[O] + [SiH3],470.5
C-H,[CH]=CCO[SiH3] + [H],468.3
C-H,C=[C]CO[SiH3] + [H],459.2
C-H,C=C[CH]O[SiH3] + [H],338.8
Si-H,C=CCO[SiH2] + [H],388.0

## C=CC[SiH2]OCC(F)(F)F

bond,radicals formed,enthalpy of homolysis (kJ/mol)
C-C,[CH]=C + [CH2][SiH2]OCC(F)(F)F,413.9
C-Si,[CH2]C=C + FC(F)(F)CO[SiH2],320.1
O-Si,C=CC[SiH2] + [O]CC(F)(F)F,490.3
C-O,C=CC[SiH2][O] + [CH2]C(F)(F)F,403.4
C-C,[CH2]O[SiH2]CC=C + F[C](F)F,401.3
C-F,C=CC[SiH2]OC[C](F)F + [F],533.0
C-H,[CH]=CC[SiH2]OCC(F)(F)F + [H],466.2
C-H,C=[C]C[SiH2]OCC(F)(F)F + [H],448.1
C-H,C=C[CH][SiH2]OCC(F)(F)F + [H],362.8
Si-H,C=CC[SiH]OCC(F)(F)F + [H],391.6
C-H,C=CC[SiH2]O[CH]C(F)(F)F + [H],406.0

## C=CC[SiH2]OCC(N)=O

bond,radicals formed,enthalpy of homolysis (kJ/mol)
C-C,[CH]=C + [CH2][SiH2]OCC(N)=O,413.1
C-Si,[CH2]C=C + NC(=O)CO[SiH2],318.6
O-Si,C=CC[SiH2] + NC(=O)C[O],483.8
C-O,C=CC[SiH2][O] + [CH2]C(N)=O,392.3
C-C,[CH2]O[SiH2]CC=C + N[C]=O,358.5
C-N,C=CC[SiH2]OC[C]=O + [NH2],423.0
C-H,[CH]=CC[SiH2]OCC(N)=O + [H],465.5
C-H,C=[C]C[SiH2]OCC(N)=O + [H],446.3
C-H,C=C[CH][SiH2]OCC(N)=O + [H],355.7
Si-H,C=CC[SiH]OCC(N)=O + [H],390.7
C-H,C=CC[SiH2]O[CH]C(N)=O + [H],365.9
N-H,C=CC[SiH2]OCC([NH])=O + [H],483.9